Computed conformers of CC(C)(C)[C@@H](Cc1cccs1)c1nnsc1NN (gas phase, atoms numbered as in the SMILES, hydrogens last, ±0.004 eV)

{"conformer": "1", "shape": "C1-C2-C5-C6 -171°; C2-C5-C6-C7 -165°; C5-C6-C7-C8 77°; C2-C5-C12-N13 -46°; S15-C16-N17-N18 -15°", "relative_energy_ev": 0.000}
{"conformer": "2", "shape": "C1-C2-C5-C6 177°; C2-C5-C6-C7 -166°; C5-C6-C7-C8 97°; C2-C5-C12-N13 -82°; S15-C16-N17-N18 16°", "relative_energy_ev": 0.108}
{"conformer": "3", "shape": "C1-C2-C5-C6 -59°; C2-C5-C6-C7 -165°; C5-C6-C7-C8 101°; C2-C5-C12-N13 -82°; S15-C16-N17-N18 16°", "relative_energy_ev": 0.113}
{"conformer": "4", "shape": "C1-C2-C5-C6 77°; C2-C5-C6-C7 -65°; C5-C6-C7-C8 118°; C2-C5-C12-N13 -78°; S15-C16-N17-N18 -24°", "relative_energy_ev": 0.198}
{"conformer": "5", "shape": "C1-C2-C5-C6 -175°; C2-C5-C6-C7 102°; C5-C6-C7-C8 79°; C2-C5-C12-N13 115°; S15-C16-N17-N18 20°", "relative_energy_ev": 0.211}